# Vibrations, calculated (gas phase, harmonic)

## O=C(c1nsnc1C#Cc1ccn[nH]1)[C@H](c1nonc1F)C(F)F, C12H5F3N6O2S

Harmonic vibrations (cm^-1): 10, 15, 16, 27, 40, 59, 67, 84, 95, 123, 130, 155, 171, 182, 243, 276, 282, 288, 346, 352, 396, 433, 462, 478, 518, 530, 544, 558, 565, 574, 618, 633, 665, 679, 695, 698, 737, 754, 784, 809, 830, 878, 881, 884, 898, 902, 934, 957, 998, 1038, 1057, 1063, 1112, 1133, 1140, 1153, 1193, 1217, 1258, 1291, 1302, 1328, 1332, 1360, 1385, 1427, 1435, 1453, 1467, 1472, 1501, 1576, 1611, 1642, 1763, 2294, 3085, 3136, 3263, 3283, 3658
Zero-point energy: 4.754 eV
Entropy at 298.15 K (vibrations below 60 cm^-1 counted as 60): 632.4 J/(mol K)
Rotational constants (GHz): 0.335, 0.123, 0.103

## CO/C(CC#N)=N/CC(N)=O, C6H9N3O2

Harmonic vibrations (cm^-1): 17, 40, 46, 96, 125, 191, 197, 258, 268, 277, 301, 350, 435, 445, 481, 538, 557, 607, 691, 736, 874, 900, 933, 959, 991, 1063, 1102, 1114, 1187, 1214, 1228, 1265, 1298, 1348, 1378, 1403, 1459, 1469, 1482, 1494, 1511, 1598, 1743, 1775, 2303, 3029, 3059, 3076, 3079, 3139, 3141, 3179, 3601, 3747
Zero-point energy: 4.265 eV
Entropy at 298.15 K (vibrations below 60 cm^-1 counted as 60): 457.0 J/(mol K)
Rotational constants (GHz): 1.328, 0.743, 0.515

## C=C[C@H](C[C@@H](C=C)C(C)C)c1ccco1, C14H20O

Harmonic vibrations (cm^-1): 21, 39, 48, 64, 75, 80, 97, 175, 179, 203, 228, 243, 276, 293, 314, 327, 392, 412, 428, 441, 480, 526, 610, 623, 681, 690, 744, 795, 817, 849, 872, 876, 894, 900, 930, 934, 943, 947, 972, 977, 992, 1023, 1026, 1029, 1043, 1088, 1095, 1115, 1130, 1162, 1178, 1197, 1205, 1230, 1251, 1256, 1274, 1299, 1317, 1322, 1331, 1352, 1356, 1374, 1382, 1406, 1418, 1422, 1461, 1464, 1490, 1496, 1499, 1511, 1522, 1550, 1634, 1690, 1696, 3001, 3019, 3027, 3031, 3038, 3043, 3092, 3097, 3103, 3118, 3125, 3127, 3133, 3140, 3145, 3230, 3234, 3258, 3269, 3290
Zero-point energy: 8.319 eV
Entropy at 298.15 K (vibrations below 60 cm^-1 counted as 60): 541.8 J/(mol K)
Rotational constants (GHz): 0.950, 0.328, 0.297

## COCC1=CCC[C@H]1c1ccc(C#N)cc1, C14H15NO

Harmonic vibrations (cm^-1): 28, 37, 54, 74, 95, 129, 136, 151, 208, 224, 260, 287, 312, 386, 408, 419, 473, 493, 530, 551, 570, 635, 655, 682, 746, 756, 816, 839, 848, 856, 876, 919, 943, 951, 962, 979, 991, 1017, 1040, 1043, 1070, 1126, 1141, 1166, 1186, 1196, 1201, 1220, 1223, 1233, 1252, 1268, 1285, 1300, 1323, 1329, 1334, 1360, 1380, 1394, 1446, 1477, 1490, 1494, 1499, 1507, 1517, 1546, 1612, 1659, 1699, 2279, 2996, 3004, 3016, 3028, 3054, 3058, 3084, 3088, 3115, 3141, 3174, 3185, 3185, 3206, 3209
Zero-point energy: 7.013 eV
Entropy at 298.15 K (vibrations below 60 cm^-1 counted as 60): 513.5 J/(mol K)
Rotational constants (GHz): 0.991, 0.296, 0.259

## NCCC(=O)/C=C(/O)CN, C6H12N2O2

Harmonic vibrations (cm^-1): 25, 44, 104, 118, 168, 177, 227, 261, 289, 323, 354, 407, 441, 507, 577, 647, 692, 804, 830, 874, 881, 888, 899, 914, 915, 981, 1061, 1079, 1104, 1125, 1172, 1199, 1227, 1290, 1322, 1345, 1354, 1363, 1403, 1432, 1450, 1458, 1491, 1507, 1642, 1666, 1666, 1730, 3003, 3033, 3078, 3082, 3089, 3133, 3194, 3427, 3505, 3555, 3591, 3638
Zero-point energy: 5.130 eV
Entropy at 298.15 K (vibrations below 60 cm^-1 counted as 60): 436.3 J/(mol K)
Rotational constants (GHz): 3.288, 0.582, 0.515

## Cc1ccc(C=O)c(S[C@H](CO)c2ncc(C#N)[nH]2)n1, C13H12N4O2S

Harmonic vibrations (cm^-1): 30, 36, 53, 77, 78, 98, 108, 126, 151, 165, 170, 187, 195, 205, 226, 268, 326, 328, 343, 398, 439, 447, 482, 485, 495, 546, 576, 594, 598, 628, 640, 666, 695, 742, 757, 766, 801, 828, 832, 869, 918, 968, 980, 1009, 1019, 1028, 1043, 1062, 1081, 1098, 1119, 1164, 1171, 1179, 1208, 1238, 1240, 1262, 1292, 1297, 1338, 1372, 1403, 1412, 1418, 1432, 1443, 1467, 1471, 1489, 1497, 1505, 1531, 1591, 1608, 1625, 1748, 2280, 2936, 3030, 3043, 3094, 3114, 3119, 3148, 3175, 3213, 3271, 3511, 3749
Zero-point energy: 6.501 eV
Entropy at 298.15 K (vibrations below 60 cm^-1 counted as 60): 588.2 J/(mol K)
Rotational constants (GHz): 0.389, 0.250, 0.182